## Bond dissociation enthalpy by substituent, computed (gas phase, 298.15 K, machine-learned potential, ±0.5 kcal/mol)

substituent,molecule,product,bond dissociation enthalpy (kcal/mol)
isopropyl,CC(C)c1cc(Br)n[nH]1,CC(C)C1=CC(Br)=N[N]1 + [H],102.4
cyclopropyl,Brc1cc(C2CC2)[nH]n1,BrC1=N[N]C(C2CC2)=C1 + [H],99.2
acetamido,CC(=O)Nc1cc(Br)n[nH]1,CC(=O)NC1=CC(Br)=N[N]1 + [H],96.3
chloro,Clc1cc(Br)n[nH]1,ClC1=CC(Br)=N[N]1 + [H],101.6
carbamoyl,NC(=O)c1cc(Br)n[nH]1,NC(=O)C1=CC(Br)=N[N]1 + [H],104.5